Computed positions (Å), relaxed molecules. Atoms in the order of the SMILES, hydrogens last

OCCCOCOCB(O)O

O1: at (2.953, -0.598, -1.370)
C2: at (2.318, -0.056, -2.521)
C3: at (0.826, -0.073, -2.281)
C4: at (0.431, 0.767, -1.089)
O5: at (-0.987, 0.734, -0.986)
C6: at (-1.464, 1.410, 0.134)
O7: at (-1.128, 0.789, 1.343)
C8: at (-1.727, -0.503, 1.497)
B9: at (-1.261, -1.083, 2.889)
O10: at (-1.708, -2.305, 3.279)
O11: at (-0.424, -0.371, 3.686)
H12: at (3.899, -0.617, -1.522)
H13: at (2.556, -0.649, -3.408)
H14: at (2.658, 0.970, -2.696)
H15: at (0.497, -1.101, -2.121)
H16: at (0.317, 0.304, -3.170)
H17: at (0.887, 0.379, -0.178)
H18: at (0.760, 1.805, -1.221)
H19: at (-2.549, 1.452, 0.017)
H20: at (-1.039, 2.415, 0.196)
H21: at (-1.429, -1.159, 0.675)
H22: at (-2.819, -0.414, 1.449)
H23: at (-1.357, -2.557, 4.136)
H24: at (-0.208, 0.463, 3.259)

Bonds of each atom but hydrogen, with their lengths:
O1: C2 1.422, H12 0.958
C2: O1 1.422, C3 1.511, H13 1.093, H14 1.095
C3: C2 1.511, C4 1.511, H15 1.091, H16 1.092
C4: C3 1.511, O5 1.422, H17 1.090, H18 1.097
O5: C4 1.422, C6 1.392
C6: O5 1.392, O7 1.400, H19 1.092, H20 1.093
O7: C6 1.400, C8 1.432
C8: O7 1.432, B9 1.578, H21 1.093, H22 1.097
B9: C8 1.578, O10 1.358, O11 1.357
O10: B9 1.358, H23 0.960
O11: B9 1.357, H24 0.962

Angles: O1–C2–C3 108°, C2–C3–C4 112°, C3–C4–O5 108°, C4–O5–C6 113°, O5–C6–O7 113°, C6–O7–C8 113°, O7–C8–B9 108°, C8–B9–O10 119°, C8–B9–O11 120°, O10–B9–O11 120°

COC[C@H](Cl)c1ccccc1

C1: at (0.701, 2.975, -1.097)
O2: at (0.851, 1.574, -1.046)
C3: at (-0.217, 0.920, -1.682)
C4: at (-0.022, -0.571, -1.474)
Cl5: at (-1.277, -1.407, -2.453)
C6: at (-0.096, -0.978, -0.031)
C7: at (1.053, -1.412, 0.620)
C8: at (1.017, -1.742, 1.971)
C9: at (-0.173, -1.638, 2.679)
C10: at (-1.328, -1.208, 2.032)
C11: at (-1.290, -0.880, 0.683)
H12: at (0.654, 3.330, -2.131)
H13: at (1.566, 3.411, -0.608)
H14: at (-0.207, 3.290, -0.575)
H15: at (-1.179, 1.228, -1.252)
H16: at (-0.233, 1.146, -2.754)
H17: at (0.934, -0.870, -1.895)
H18: at (1.982, -1.488, 0.069)
H19: at (1.917, -2.080, 2.466)
H20: at (-0.203, -1.896, 3.728)
H21: at (-2.258, -1.136, 2.577)
H22: at (-2.193, -0.565, 0.177)

Bonds of each atom but hydrogen, with their lengths:
C1: O2 1.410, H12 1.094, H13 1.085, H14 1.094
O2: C1 1.410, C3 1.405
C3: O2 1.405, C4 1.518, H15 1.098, H16 1.096
C4: C3 1.518, Cl5 1.798, C6 1.501, H17 1.087
Cl5: C4 1.798
C6: C4 1.501, C7 1.390, C11 1.395
C7: C6 1.390, C8 1.391, H18 1.083
C8: C7 1.391, C9 1.389, H19 1.081
C9: C8 1.389, C10 1.392, H20 1.081
C10: C9 1.392, C11 1.389, H21 1.080
C11: C6 1.395, C10 1.389, H22 1.082

Angles: C1–O2–C3 111°, O2–C3–C4 107°, C3–C4–Cl5 107°, C3–C4–C6 113°, Cl5–C4–C6 111°, C4–C6–C7 120°, C4–C6–C11 121°, C7–C6–C11 119°, C6–C7–C8 120°, C7–C8–C9 120°, C8–C9–C10 120°, C9–C10–C11 120°, C6–C11–C10 120°

C4 [C@H]: H17, Cl5, C6 anticlockwise seen from C3

N#CC\C=C/C=C/C=C/[C@H]1CO1

N1: at (-0.262, -2.611, -5.263)
C2: at (0.398, -2.496, -4.321)
C3: at (1.224, -2.365, -3.117)
C4: at (0.566, -3.001, -1.924)
C5: at (0.184, -2.359, -0.809)
C6: at (0.301, -0.943, -0.537)
C7: at (-0.115, -0.390, 0.619)
C8: at (-0.023, 1.023, 0.912)
C9: at (-0.451, 1.573, 2.058)
C10: at (-0.373, 3.013, 2.334)
C11: at (-1.329, 3.665, 3.232)
O12: at (-0.007, 3.376, 3.675)
H13: at (2.181, -2.849, -3.319)
H14: at (1.425, -1.309, -2.955)
H15: at (0.393, -4.067, -1.998)
H16: at (-0.269, -2.953, -0.023)
H17: at (0.728, -0.293, -1.292)
H18: at (-0.550, -1.027, 1.383)
H19: at (0.411, 1.660, 0.148)
H20: at (-0.877, 0.953, 2.839)
H21: at (0.100, 3.621, 1.570)
H22: at (-2.108, 3.068, 3.692)
H23: at (-1.551, 4.716, 3.095)

Bonds of each atom but hydrogen, with their lengths:
N1: C2 1.156
C2: N1 1.156, C3 1.466
C3: C2 1.466, C4 1.504, H13 1.091, H14 1.087
C4: C3 1.504, C5 1.342, H15 1.082
C5: C4 1.342, C6 1.447, H16 1.084
C6: C5 1.447, C7 1.347, H17 1.084
C7: C6 1.347, C8 1.446, H18 1.086
C8: C7 1.446, C9 1.341, H19 1.085
C9: C8 1.341, C10 1.468, H20 1.084
C10: C9 1.468, C11 1.465, O12 1.437, H21 1.085
C11: C10 1.465, O12 1.424, H22 1.084, H23 1.083
O12: C10 1.437, C11 1.424

Angles: N1–C2–C3 179°, C2–C3–C4 112°, C3–C4–C5 126°, C4–C5–C6 127°, C5–C6–C7 123°, C6–C7–C8 124°, C7–C8–C9 124°, C8–C9–C10 123°, C9–C10–C11 121°, C9–C10–O12 116°, C11–C10–O12 59°, C10–C11–O12 60°, C10–O12–C11 62°

C4=C5 Z: C3 and C6 on the same side
C6=C7 E: C5 and C8 on opposite sides
C8=C9 E: C7 and C10 on opposite sides

CCC[C@H](C)CC=O

C1: at (-1.876, -0.382, 2.318)
C2: at (-1.078, -0.892, 1.126)
C3: at (-0.245, 0.212, 0.488)
C4: at (0.514, -0.210, -0.769)
C5: at (1.581, -1.256, -0.470)
C6: at (1.151, 1.005, -1.431)
C7: at (0.190, 1.945, -2.103)
O8: at (-0.992, 1.742, -2.243)
H9: at (-1.212, 0.024, 3.082)
H10: at (-2.558, 0.412, 2.016)
H11: at (-2.465, -1.176, 2.775)
H12: at (-1.760, -1.302, 0.376)
H13: at (-0.435, -1.714, 1.446)
H14: at (-0.908, 1.043, 0.239)
H15: at (0.477, 0.588, 1.223)
H16: at (-0.208, -0.630, -1.475)
H17: at (1.148, -2.163, -0.053)
H18: at (2.121, -1.533, -1.376)
H19: at (2.307, -0.870, 0.248)
H20: at (1.868, 0.704, -2.205)
H21: at (1.736, 1.584, -0.708)
H22: at (0.642, 2.872, -2.501)

Bonds of each atom but hydrogen, with their lengths:
C1: C2 1.522, H9 1.091, H10 1.089, H11 1.089
C2: C1 1.522, C3 1.523, H12 1.093, H13 1.092
C3: C2 1.523, C4 1.528, H14 1.092, H15 1.097
C4: C3 1.528, C5 1.524, C6 1.523, H16 1.094
C5: C4 1.524, H17 1.088, H18 1.090, H19 1.092
C6: C4 1.523, C7 1.503, H20 1.097, H21 1.096
C7: C6 1.503, O8 1.207, H22 1.105
O8: C7 1.207

Angles: C1–C2–C3 112°, C2–C3–C4 115°, C3–C4–C5 112°, C3–C4–C6 110°, C5–C4–C6 110°, C4–C6–C7 115°, C6–C7–O8 125°

C4 [C@H]: H16, C5, C6 anticlockwise seen from C3